Enthalpies of isomers of C7H14O4S (calculated, isolated molecules, 298.15 K, machine-learned potential, ±0.02 eV)

isomer: relative enthalpy (eV)
C=CC[C@H](O)[C@@H](O)CS(C)(=O)=O: 1.128
CC(=O)[C@H](CCO)CS(C)(=O)=O: 0.553
CC(=O)C[C@H](CO)CS(C)(=O)=O: 0.476
CC(C)COC(=O)CS(C)(=O)=O: 0.177
COC(=O)[C@H](C)CCS(C)(=O)=O: 0.169
CCC(=O)O[C@H](C)CS(C)(=O)=O: 0.000